Reaction energies (calculated, isolated molecules, 298.15 K, ±3 kJ/mol):

reaction: type | reaction enthalpy (kJ/mol) | ΔG (kJ/mol) | log10 K
C=C(NS(C)(=O)=O)C(=O)O + water, O → CS(=O)(=O)NC(CO)C(=O)O: reverse of the loss of water | -23 | 24 | -4.2
N#Cc1nc(C=O)sc1[N+](=O)[O-] + water, O → N#Cc1csc(C=O)n1 + nitric acid, O[N+](=O)[O-]: reverse of the nitration of the aromatic ring with nitric acid | 72 | 67 | -11.7
butane, CCCC + Cc1cccc(C(F)(F)F)c1 → CCCCc1cccc(C(F)(F)F)c1 + methane, C: reverse of the exchange of groups with methane | -13 | -3 | 0.5